A distorted molecule: calculated forces (nN, ±0.014) and positions (pm); atoms in the order of the SMILES, hydrogens last

CC(=O)OCC(=O)O/N=C\c1ccncc1

Energy above the relaxed shape: 89 zJ

atom,Fx (nN),Fy (nN),Fz (nN),x (pm),y (pm),z (pm)
C1,0.981,1.230,-0.066,-22.3,546.1,-70.3
C2,2.252,1.218,1.583,-25.8,412.2,-3.9
O3,-0.265,0.133,-0.243,48.7,376.5,84.3
O4,-2.203,1.355,-2.571,-119.2,334.5,-54.2
C5,2.617,-3.246,2.623,-126.0,206.4,-9.9
C6,-2.030,2.378,-0.082,-11.6,122.2,-70.6
O7,1.560,0.555,-1.265,63.8,167.3,-149.7
O8,0.890,-1.235,-0.140,-0.2,-5.5,-35.1
N9,-0.068,-2.022,0.695,-98.6,-45.6,53.2
C10,-3.630,3.155,1.865,-83.9,-170.9,83.9
C11,1.511,-3.621,0.085,7.5,-273.2,49.7
C12,5.820,-0.226,-4.003,-20.8,-398.7,108.7
C13,-2.829,1.687,1.311,70.4,-506.9,76.8
N14,1.228,0.522,-0.913,173.1,-495.6,-2.7
C15,1.061,-2.852,0.298,196.8,-373.6,-57.2
C16,-3.131,3.431,0.666,122.3,-265.4,-34.3
H17,-0.350,-0.102,0.362,-120.5,590.7,-80.7
H18,-0.977,-1.300,-0.548,46.4,616.9,-18.1
H19,0.238,-0.123,0.068,12.6,532.5,-172.7
H20,-0.184,0.237,0.041,-111.5,199.7,98.1
H21,-1.576,-0.280,-0.783,-219.5,161.9,-30.7
H22,1.089,0.058,-0.956,-164.5,-198.3,155.6
H23,-2.855,-0.401,2.195,-101.1,-415.4,170.2
H24,-0.111,-0.067,0.125,53.1,-605.0,119.0
H25,0.726,-0.308,-0.532,281.8,-364.7,-121.0
H26,0.234,-0.177,0.182,143.3,-171.8,-84.1

Bond to hydrogen, length, relaxed length, force on H away from its neighbour:
C1–H17 108.4 108.7 0.240
C1–H18 111.6 108.4 -1.682
C1–H19 109.0 108.9 0.028
C5–H20 109.2 108.6 0.002
C5–H21 105.6 108.5 1.667
C10–H22 111.3 108.5 -1.419
C12–H23 102.5 108.1 3.618
C13–H24 108.2 108.2 0.127
C15–H25 106.7 108.2 0.871
C16–H26 108.1 107.6 -0.192